## Isomers (calculated, gas phase, 298.15 K)

### C3H5F3OS (±1.5 kJ/mol)

isomer: enthalpy above the lowest of these (kJ/mol)
- C[S@](=O)CC(F)(F)F: 72.6
- OCSCC(F)(F)F: 12.5
- FC(F)(F)COCS: 48.3
- O[C@H](CS)C(F)(F)F: 0.0
- CSCOC(F)(F)F: 17.5

### C9H15NO3 (±2 kJ/mol)

- CCNC(=O)[C@H](CC(C)=O)C(C)=O: 0.0
- CC(=O)N[C@H](CC1CCC1)C(=O)O: 23.8

### C16H27FN4O3 (±4 kJ/mol)

- C[C@H]1CCCC[C@](F)(C(=O)N[C@@]23CCCC[C@]2([N+](=O)[O-])NCN3)C1: 180.5
- CC(=O)N[C@H](C)C(C)(C)[C@H](COc1ccn(CN)c1F)NC(C)=O: 0.0